Computed positions (Å), a relaxed molecule. Atoms in the order of the SMILES, hydrogens last

C=C(C)[C@H](Br)COc1ccccc1

26
C=C(C)[C@H](Br)COc1ccccc1
C 0.187 3.359 -1.548
C 0.413 2.700 -0.410
C 1.790 2.387 0.091
C -0.748 2.225 0.404
Br -0.906 3.303 2.043
C -0.646 0.787 0.871
O -0.567 -0.003 -0.300
C -0.441 -1.350 -0.130
C -0.366 -1.979 1.109
C -0.234 -3.366 1.163
C -0.176 -4.122 0.002
C -0.254 -3.479 -1.233
C -0.384 -2.103 -1.304
H -0.819 3.560 -1.891
H 1.005 3.711 -2.161
H 1.984 1.315 0.038
H 2.539 2.898 -0.510
H 1.908 2.698 1.129
H -1.683 2.389 -0.124
H 0.243 0.653 1.492
H -1.527 0.522 1.460
H -0.411 -1.414 2.028
H -0.177 -3.851 2.127
H -0.074 -5.195 0.053
H -0.212 -4.055 -2.148
H -0.446 -1.589 -2.251

Double bond: C1=C2
Aromatic bonds: C8:C9, C8:C13, C9:C10, C10:C11, C11:C12, C12:C13

C4 [C@H]: H19, Br5, C6 anticlockwise seen from C2